Bond strengths (calculated, isolated molecules, 298.15 K, machine-learned potential, ±2 kJ/mol):

CP(C)c1cc(CC(=O)O)[nH]n1:

| bond | radicals formed | bond dissociation enthalpy (kJ/mol) |
| --- | --- | --- |
| C-P | [CH3] + C[P]c1cc(CC(=O)O)[nH]n1 | 295 |
| C-P | C[P]C + O=C(O)Cc1c[c]n[nH]1 | 381 |
| C-C | CP(C)c1c[c][nH]n1 + [CH2]C(=O)O | 448 |
| C-C | [CH2]c1cc(P(C)C)n[nH]1 + O=[C]O | 338 |
| C-O | CP(C)c1cc(C[C]=O)[nH]n1 + [OH] | 462 |
| C-H | [CH2]P(C)c1cc(CC(=O)O)[nH]n1 + [H] | 414 |
| C-H | CP(C)c1[c]c(CC(=O)O)[nH]n1 + [H] | 504 |
| C-H | CP(C)c1cc([CH]C(=O)O)[nH]n1 + [H] | 336 |
| O-H | CP(C)c1cc(CC([O])=O)[nH]n1 + [H] | 466 |
| N-H | CP(C)C1=N[N]C(CC(=O)O)=C1 + [H] | 424 |

CP(C)c1cc(CC(=O)O)n[nH]1:

| bond | radicals formed | bond dissociation enthalpy (kJ/mol) |
| --- | --- | --- |
| C-P | [CH3] + C[P]c1cc(CC(=O)O)n[nH]1 | 296 |
| C-P | C[P]C + O=C(O)Cc1c[c][nH]n1 | 394 |
| C-C | CP(C)c1c[c]n[nH]1 + [CH2]C(=O)O | 435 |
| C-C | [CH2]c1cc(P(C)C)[nH]n1 + O=[C]O | 344 |
| C-O | CP(C)c1cc(C[C]=O)n[nH]1 + [OH] | 456 |
| C-H | [CH2]P(C)c1cc(CC(=O)O)n[nH]1 + [H] | 410 |
| C-H | CP(C)c1[c]c(CC(=O)O)n[nH]1 + [H] | 506 |
| C-H | CP(C)c1cc([CH]C(=O)O)n[nH]1 + [H] | 353 |
| O-H | CP(C)c1cc(CC([O])=O)n[nH]1 + [H] | 456 |
| N-H | CP(C)C1=CC(CC(=O)O)=N[N]1 + [H] | 423 |

CP(C)c1ccn[nH]1:

| bond | radicals formed | bond dissociation enthalpy (kJ/mol) |
| --- | --- | --- |
| C-P | [CH3] + C[P]c1ccn[nH]1 | 294 |
| C-P | C[P]C + [c]1ccn[nH]1 | 394 |
| C-H | [CH2]P(C)c1ccn[nH]1 + [H] | 410 |
| C-H | CP(C)c1[c]cn[nH]1 + [H] | 502 |
| C-H | CP(C)c1c[c]n[nH]1 + [H] | 489 |
| N-H | CP(C)C1=CC=N[N]1 + [H] | 432 |

CS(=O)(=O)c1cc(C#N)[nH]n1:

| bond | radicals formed | bond dissociation enthalpy (kJ/mol) |
| --- | --- | --- |
| C-S | [CH3] + N#Cc1cc([S](=O)=O)n[nH]1 | 309 |
| C-S | C[S](=O)=O + N#Cc1c[c]n[nH]1 | 350 |
| C-C | CS(=O)(=O)c1c[c][nH]n1 + [C]#N | 571 |
| C-H | [CH2]S(=O)(=O)c1cc(C#N)[nH]n1 + [H] | 439 |
| C-H | CS(=O)(=O)c1[c]c(C#N)[nH]n1 + [H] | 519 |
| N-H | CS(=O)(=O)C1=N[N]C(C#N)=C1 + [H] | 461 |

CS(=O)(=O)c1cc(C(=O)O)n[nH]1:

| bond | radicals formed | bond dissociation enthalpy (kJ/mol) |
| --- | --- | --- |
| C-S | [CH3] + O=C(O)c1cc([S](=O)=O)[nH]n1 | 309 |
| C-S | C[S](=O)=O + O=C(O)c1c[c][nH]n1 | 361 |
| C-C | CS(=O)(=O)c1c[c]n[nH]1 + O=[C]O | 458 |
| C-O | CS(=O)(=O)c1cc([C]=O)n[nH]1 + [OH] | 458 |
| C-H | [CH2]S(=O)(=O)c1cc(C(=O)O)n[nH]1 + [H] | 437 |
| C-H | CS(=O)(=O)c1[c]c(C(=O)O)n[nH]1 + [H] | 516 |
| O-H | CS(=O)(=O)c1cc(C([O])=O)n[nH]1 + [H] | 464 |
| N-H | CS(=O)(=O)C1=CC(C(=O)O)=N[N]1 + [H] | 473 |

CS(=O)(=O)c1cc(C(F)(F)F)n[nH]1:

| bond | radicals formed | bond dissociation enthalpy (kJ/mol) |
| --- | --- | --- |
| C-S | [CH3] + O=[S](=O)c1cc(C(F)(F)F)n[nH]1 | 310 |
| C-S | C[S](=O)=O + FC(F)(F)c1c[c][nH]n1 | 362 |
| C-C | CS(=O)(=O)c1c[c]n[nH]1 + F[C](F)F | 473 |
| C-F | CS(=O)(=O)c1cc([C](F)F)n[nH]1 + [F] | 507 |
| C-H | [CH2]S(=O)(=O)c1cc(C(F)(F)F)n[nH]1 + [H] | 437 |
| C-H | CS(=O)(=O)c1[c]c(C(F)(F)F)n[nH]1 + [H] | 515 |
| N-H | CS(=O)(=O)C1=CC(C(F)(F)F)=N[N]1 + [H] | 496 |

CS(=O)(=O)c1cc(C(N)=O)[nH]n1:

| bond | radicals formed | bond dissociation enthalpy (kJ/mol) |
| --- | --- | --- |
| C-S | [CH3] + NC(=O)c1cc([S](=O)=O)n[nH]1 | 308 |
| C-S | C[S](=O)=O + NC(=O)c1c[c]n[nH]1 | 356 |
| C-C | CS(=O)(=O)c1c[c][nH]n1 + N[C]=O | 461 |
| C-N | CS(=O)(=O)c1cc([C]=O)[nH]n1 + [NH2] | 430 |
| C-H | [CH2]S(=O)(=O)c1cc(C(N)=O)[nH]n1 + [H] | 439 |
| C-H | CS(=O)(=O)c1[c]c(C(N)=O)[nH]n1 + [H] | 512 |
| N-H | CS(=O)(=O)c1cc(C([NH])=O)[nH]n1 + [H] | 475 |
| N-H | CS(=O)(=O)C1=N[N]C(C(N)=O)=C1 + [H] | 465 |

CS(=O)(=O)c1ccn[nH]1:

| bond | radicals formed | bond dissociation enthalpy (kJ/mol) |
| --- | --- | --- |
| C-S | [CH3] + O=[S](=O)c1ccn[nH]1 | 307 |
| C-S | C[S](=O)=O + [c]1ccn[nH]1 | 365 |
| C-H | [CH2]S(=O)(=O)c1ccn[nH]1 + [H] | 436 |
| C-H | CS(=O)(=O)c1[c]cn[nH]1 + [H] | 509 |
| C-H | CS(=O)(=O)c1c[c]n[nH]1 + [H] | 494 |
| N-H | CS(=O)(=O)C1=CC=N[N]1 + [H] | 465 |